Bond dissociation enthalpy by substituent, computed (isolated molecules, 298.15 K, from a machine-learned potential, ±0.5 kcal/mol):

{"substituent": "cyano", "molecule": "COCN(C)C(=O)CC#N", "product": "COCN(C)[C]=O + [CH2]C#N", "bond_dissociation_enthalpy_kcal_per_mol": 76.1}
{"substituent": "benzyl", "molecule": "COCN(C)C(=O)CCc1ccccc1", "product": "COCN(C)[C]=O + [CH2]Cc1ccccc1", "bond_dissociation_enthalpy_kcal_per_mol": 87.0}
{"substituent": "aminomethyl", "molecule": "COCN(C)C(=O)CCN", "product": "COCN(C)[C]=O + [CH2]CN", "bond_dissociation_enthalpy_kcal_per_mol": 87.2}
{"substituent": "hydroxymethyl", "molecule": "COCN(C)C(=O)CCO", "product": "COCN(C)[C]=O + [CH2]CO", "bond_dissociation_enthalpy_kcal_per_mol": 88.6}
{"substituent": "trifluoromethoxy", "molecule": "COCN(C)C(=O)COC(F)(F)F", "product": "COCN(C)[C]=O + [CH2]OC(F)(F)F", "bond_dissociation_enthalpy_kcal_per_mol": 81.9}
{"substituent": "carbamoyl", "molecule": "COCN(C)C(=O)CC(N)=O", "product": "COCN(C)[C]=O + [CH2]C(N)=O", "bond_dissociation_enthalpy_kcal_per_mol": 84.0}
{"substituent": "dimethylamino", "molecule": "COCN(C)C(=O)CN(C)C", "product": "COCN(C)[C]=O + [CH2]N(C)C", "bond_dissociation_enthalpy_kcal_per_mol": 76.0}
{"substituent": "bromo", "molecule": "COCN(C)C(=O)CBr", "product": "COCN(C)[C]=O + [CH2]Br", "bond_dissociation_enthalpy_kcal_per_mol": 82.5}
{"substituent": "nitro", "molecule": "COCN(C)C(=O)C[N+](=O)[O-]", "product": "COCN(C)[C]=O + [CH2][N+](=O)[O-]", "bond_dissociation_enthalpy_kcal_per_mol": 81.0}
{"substituent": "methoxycarbonyl", "molecule": "COCN(C)C(=O)CC(=O)OC", "product": "COCN(C)[C]=O + [CH2]C(=O)OC", "bond_dissociation_enthalpy_kcal_per_mol": 80.0}
{"substituent": "4-methoxyphenyl", "molecule": "COCN(C)C(=O)Cc1ccc(OC)cc1", "product": "COCN(C)[C]=O + [CH2]c1ccc(OC)cc1", "bond_dissociation_enthalpy_kcal_per_mol": 73.3}
{"substituent": "ethynyl", "molecule": "C#CCC(=O)N(C)COC", "product": "C#C[CH2] + COCN(C)[C]=O", "bond_dissociation_enthalpy_kcal_per_mol": 72.8}
{"substituent": "acetamido", "molecule": "COCN(C)C(=O)CNC(C)=O", "product": "COCN(C)[C]=O + [CH2]NC(C)=O", "bond_dissociation_enthalpy_kcal_per_mol": 80.8}
{"substituent": "methyl", "molecule": "CCC(=O)N(C)COC", "product": "[CH2]C + COCN(C)[C]=O", "bond_dissociation_enthalpy_kcal_per_mol": 84.8}
{"substituent": "acetyl", "molecule": "COCN(C)C(=O)CC(C)=O", "product": "COCN(C)[C]=O + [CH2]C(C)=O", "bond_dissociation_enthalpy_kcal_per_mol": 80.1}
{"substituent": "amino", "molecule": "COCN(C)C(=O)CN", "product": "COCN(C)[C]=O + [CH2]N", "bond_dissociation_enthalpy_kcal_per_mol": 77.9}
{"substituent": "ethyl", "molecule": "CCCC(=O)N(C)COC", "product": "[CH2]CC + COCN(C)[C]=O", "bond_dissociation_enthalpy_kcal_per_mol": 85.2}
{"substituent": "cyclopropyl", "molecule": "COCN(C)C(=O)CC1CC1", "product": "COCN(C)[C]=O + [CH2]C1CC1", "bond_dissociation_enthalpy_kcal_per_mol": 81.7}
{"substituent": "formyl", "molecule": "COCN(C)C(=O)CC=O", "product": "COCN(C)[C]=O + [CH2]C=O", "bond_dissociation_enthalpy_kcal_per_mol": 77.4}
{"substituent": "4-pyridyl", "molecule": "COCN(C)C(=O)Cc1ccncc1", "product": "COCN(C)[C]=O + [CH2]c1ccncc1", "bond_dissociation_enthalpy_kcal_per_mol": 73.9}
{"substituent": "trifluoromethyl", "molecule": "COCN(C)C(=O)CC(F)(F)F", "product": "COCN(C)[C]=O + [CH2]C(F)(F)F", "bond_dissociation_enthalpy_kcal_per_mol": 84.4}
{"substituent": "methylsulfonyl", "molecule": "COCN(C)C(=O)CS(C)(=O)=O", "product": "COCN(C)[C]=O + [CH2]S(C)(=O)=O", "bond_dissociation_enthalpy_kcal_per_mol": 88.3}
{"substituent": "phenyl", "molecule": "COCN(C)C(=O)Cc1ccccc1", "product": "COCN(C)[C]=O + [CH2]c1ccccc1", "bond_dissociation_enthalpy_kcal_per_mol": 72.9}
{"substituent": "chloro", "molecule": "COCN(C)C(=O)CCl", "product": "COCN(C)[C]=O + [CH2]Cl", "bond_dissociation_enthalpy_kcal_per_mol": 80.7}
{"substituent": "mercapto", "molecule": "COCN(C)C(=O)CS", "product": "COCN(C)[C]=O + [CH2]S", "bond_dissociation_enthalpy_kcal_per_mol": 78.0}
{"substituent": "methoxy", "molecule": "COCC(=O)N(C)COC", "product": "[CH2]OC + COCN(C)[C]=O", "bond_dissociation_enthalpy_kcal_per_mol": 79.7}
{"substituent": "acetoxy", "molecule": "COCN(C)C(=O)COC(C)=O", "product": "COCN(C)[C]=O + [CH2]OC(C)=O", "bond_dissociation_enthalpy_kcal_per_mol": 83.1}
{"substituent": "fluoro", "molecule": "COCN(C)C(=O)CF", "product": "COCN(C)[C]=O + [CH2]F", "bond_dissociation_enthalpy_kcal_per_mol": 83.0}
{"substituent": "H", "molecule": "COCN(C)C(C)=O", "product": "COCN(C)[C]=O + [CH3]", "bond_dissociation_enthalpy_kcal_per_mol": 85.7}
{"substituent": "tert-butyl", "molecule": "COCN(C)C(=O)CC(C)(C)C", "product": "COCN(C)[C]=O + [CH2]C(C)(C)C", "bond_dissociation_enthalpy_kcal_per_mol": 84.7}
{"substituent": "methylsulfinyl", "molecule": "COCN(C)C(=O)CS(C)=O", "product": "COCN(C)[C]=O + [CH2]S(C)=O", "bond_dissociation_enthalpy_kcal_per_mol": 85.9}
{"substituent": "hydroxy", "molecule": "COCN(C)C(=O)CO", "product": "COCN(C)[C]=O + [CH2]O", "bond_dissociation_enthalpy_kcal_per_mol": 84.2}
{"substituent": "vinyl", "molecule": "C=CCC(=O)N(C)COC", "product": "[CH2]C=C + COCN(C)[C]=O", "bond_dissociation_enthalpy_kcal_per_mol": 69.8}
{"substituent": "methylthio", "molecule": "COCN(C)C(=O)CSC", "product": "COCN(C)[C]=O + [CH2]SC", "bond_dissociation_enthalpy_kcal_per_mol": 78.1}
{"substituent": "carboxy", "molecule": "COCN(C)C(=O)CC(=O)O", "product": "COCN(C)[C]=O + [CH2]C(=O)O", "bond_dissociation_enthalpy_kcal_per_mol": 81.4}
{"substituent": "isopropyl", "molecule": "COCN(C)C(=O)CC(C)C", "product": "COCN(C)[C]=O + [CH2]C(C)C", "bond_dissociation_enthalpy_kcal_per_mol": 85.5}

{"substituent": "4-pyridyl", "molecule": "CCC(N)C(=O)NCc1ccncc1", "product": "CCC(N)[C]=O + [NH]Cc1ccncc1", "bond_dissociation_enthalpy_kcal_per_mol": 98.6}
{"substituent": "tert-butyl", "molecule": "CCC(N)C(=O)NCC(C)(C)C", "product": "CCC(N)[C]=O + CC(C)(C)C[NH]", "bond_dissociation_enthalpy_kcal_per_mol": 98.2}
{"substituent": "hydroxy", "molecule": "CCC(N)C(=O)NCO", "product": "CCC(N)[C]=O + [NH]CO", "bond_dissociation_enthalpy_kcal_per_mol": 98.8}
{"substituent": "methoxy", "molecule": "CCC(N)C(=O)NCOC", "product": "CCC(N)[C]=O + COC[NH]", "bond_dissociation_enthalpy_kcal_per_mol": 98.4}
{"substituent": "carboxy", "molecule": "CCC(N)C(=O)NCC(=O)O", "product": "CCC(N)[C]=O + [NH]CC(=O)O", "bond_dissociation_enthalpy_kcal_per_mol": 98.5}
{"substituent": "mercapto", "molecule": "CCC(N)C(=O)NCS", "product": "CCC(N)[C]=O + [NH]CS", "bond_dissociation_enthalpy_kcal_per_mol": 97.9}
{"substituent": "ethynyl", "molecule": "C#CCNC(=O)C(N)CC", "product": "C#CC[NH] + CCC(N)[C]=O", "bond_dissociation_enthalpy_kcal_per_mol": 97.8}
{"substituent": "dimethylamino", "molecule": "CCC(N)C(=O)NCN(C)C", "product": "CCC(N)[C]=O + CN(C)C[NH]", "bond_dissociation_enthalpy_kcal_per_mol": 98.6}
{"substituent": "nitro", "molecule": "CCC(N)C(=O)NC[N+](=O)[O-]", "product": "CCC(N)[C]=O + [NH]C[N+](=O)[O-]", "bond_dissociation_enthalpy_kcal_per_mol": 98.2}
{"substituent": "bromo", "molecule": "CCC(N)C(=O)NCBr", "product": "CCC(N)[C]=O + [NH]CBr", "bond_dissociation_enthalpy_kcal_per_mol": 98.4}
{"substituent": "acetyl", "molecule": "CCC(N)C(=O)NCC(C)=O", "product": "CCC(N)[C]=O + CC(=O)C[NH]", "bond_dissociation_enthalpy_kcal_per_mol": 98.3}
{"substituent": "carboxymethyl", "molecule": "CCC(N)C(=O)NCCC(=O)O", "product": "CCC(N)[C]=O + [NH]CCC(=O)O", "bond_dissociation_enthalpy_kcal_per_mol": 99.4}
{"substituent": "benzyl", "molecule": "CCC(N)C(=O)NCCc1ccccc1", "product": "CCC(N)[C]=O + [NH]CCc1ccccc1", "bond_dissociation_enthalpy_kcal_per_mol": 99.5}
{"substituent": "methoxycarbonyl", "molecule": "CCC(N)C(=O)NCC(=O)OC", "product": "CCC(N)[C]=O + COC(=O)C[NH]", "bond_dissociation_enthalpy_kcal_per_mol": 97.7}
{"substituent": "cyano", "molecule": "CCC(N)C(=O)NCC#N", "product": "CCC(N)[C]=O + N#CC[NH]", "bond_dissociation_enthalpy_kcal_per_mol": 98.4}
{"substituent": "acetoxy", "molecule": "CCC(N)C(=O)NCOC(C)=O", "product": "CCC(N)[C]=O + CC(=O)OC[NH]", "bond_dissociation_enthalpy_kcal_per_mol": 99.5}
{"substituent": "chloro", "molecule": "CCC(N)C(=O)NCCl", "product": "CCC(N)[C]=O + [NH]CCl", "bond_dissociation_enthalpy_kcal_per_mol": 97.7}
{"substituent": "H", "molecule": "CCC(N)C(=O)NC", "product": "CCC(N)[C]=O + C[NH]", "bond_dissociation_enthalpy_kcal_per_mol": 97.7}
{"substituent": "isopropyl", "molecule": "CCC(N)C(=O)NCC(C)C", "product": "CCC(N)[C]=O + CC(C)C[NH]", "bond_dissociation_enthalpy_kcal_per_mol": 98.4}
{"substituent": "cyclopropyl", "molecule": "CCC(N)C(=O)NCC1CC1", "product": "CCC(N)[C]=O + [NH]CC1CC1", "bond_dissociation_enthalpy_kcal_per_mol": 98.0}
{"substituent": "aminomethyl", "molecule": "CCC(N)C(=O)NCCN", "product": "CCC(N)[C]=O + [NH]CCN", "bond_dissociation_enthalpy_kcal_per_mol": 97.7}
{"substituent": "fluoro", "molecule": "CCC(N)C(=O)NCF", "product": "CCC(N)[C]=O + [NH]CF", "bond_dissociation_enthalpy_kcal_per_mol": 97.0}
{"substituent": "acetamido", "molecule": "CCC(N)C(=O)NCNC(C)=O", "product": "CCC(N)[C]=O + CC(=O)NC[NH]", "bond_dissociation_enthalpy_kcal_per_mol": 100.0}
{"substituent": "methylthio", "molecule": "CCC(N)C(=O)NCSC", "product": "CCC(N)[C]=O + CSC[NH]", "bond_dissociation_enthalpy_kcal_per_mol": 98.1}
{"substituent": "ethyl", "molecule": "CCCNC(=O)C(N)CC", "product": "CCC[NH] + CCC(N)[C]=O", "bond_dissociation_enthalpy_kcal_per_mol": 98.1}
{"substituent": "trifluoromethyl", "molecule": "CCC(N)C(=O)NCC(F)(F)F", "product": "CCC(N)[C]=O + [NH]CC(F)(F)F", "bond_dissociation_enthalpy_kcal_per_mol": 99.2}
{"substituent": "amino", "molecule": "CCC(N)C(=O)NCN", "product": "CCC(N)[C]=O + [NH]CN", "bond_dissociation_enthalpy_kcal_per_mol": 98.1}
{"substituent": "methyl", "molecule": "CCNC(=O)C(N)CC", "product": "CC[NH] + CCC(N)[C]=O", "bond_dissociation_enthalpy_kcal_per_mol": 97.7}
{"substituent": "phenyl", "molecule": "CCC(N)C(=O)NCc1ccccc1", "product": "CCC(N)[C]=O + [NH]Cc1ccccc1", "bond_dissociation_enthalpy_kcal_per_mol": 99.0}
{"substituent": "hydroxymethyl", "molecule": "CCC(N)C(=O)NCCO", "product": "CCC(N)[C]=O + [NH]CCO", "bond_dissociation_enthalpy_kcal_per_mol": 96.9}
{"substituent": "methylsulfonyl", "molecule": "CCC(N)C(=O)NCS(C)(=O)=O", "product": "CCC(N)[C]=O + CS(=O)(=O)C[NH]", "bond_dissociation_enthalpy_kcal_per_mol": 99.8}
{"substituent": "vinyl", "molecule": "C=CCNC(=O)C(N)CC", "product": "C=CC[NH] + CCC(N)[C]=O", "bond_dissociation_enthalpy_kcal_per_mol": 98.1}
{"substituent": "formyl", "molecule": "CCC(N)C(=O)NCC=O", "product": "CCC(N)[C]=O + [NH]CC=O", "bond_dissociation_enthalpy_kcal_per_mol": 98.3}
{"substituent": "carbamoyl", "molecule": "CCC(N)C(=O)NCC(N)=O", "product": "CCC(N)[C]=O + [NH]CC(N)=O", "bond_dissociation_enthalpy_kcal_per_mol": 98.2}

{"substituent": "methoxy", "molecule": "COc1cccc(F)c1", "product": "COc1cc[c]c(F)c1 + [H]", "bond_dissociation_enthalpy_kcal_per_mol": 116.2}
{"substituent": "amino", "molecule": "Nc1cccc(F)c1", "product": "Nc1cc[c]c(F)c1 + [H]", "bond_dissociation_enthalpy_kcal_per_mol": 116.2}
{"substituent": "fluoromethyl", "molecule": "FCc1cccc(F)c1", "product": "FCc1cc[c]c(F)c1 + [H]", "bond_dissociation_enthalpy_kcal_per_mol": 115.6}
{"substituent": "H", "molecule": "Fc1ccccc1 (fluorobenzene)", "product": "Fc1[c]cccc1 + [H]", "bond_dissociation_enthalpy_kcal_per_mol": 115.2}
{"substituent": "methyl", "molecule": "Cc1cccc(F)c1", "product": "Cc1cc[c]c(F)c1 + [H]", "bond_dissociation_enthalpy_kcal_per_mol": 115.5}
{"substituent": "vinyl", "molecule": "C=Cc1cccc(F)c1", "product": "C=Cc1cc[c]c(F)c1 + [H]", "bond_dissociation_enthalpy_kcal_per_mol": 115.3}
{"substituent": "ethynyl", "molecule": "C#Cc1cccc(F)c1", "product": "C#Cc1cc[c]c(F)c1 + [H]", "bond_dissociation_enthalpy_kcal_per_mol": 115.5}
{"substituent": "2-furyl", "molecule": "Fc1cccc(-c2ccco2)c1", "product": "Fc1[c]ccc(-c2ccco2)c1 + [H]", "bond_dissociation_enthalpy_kcal_per_mol": 115.7}
{"substituent": "dimethylamino", "molecule": "CN(C)c1cccc(F)c1", "product": "CN(C)c1cc[c]c(F)c1 + [H]", "bond_dissociation_enthalpy_kcal_per_mol": 116.2}
{"substituent": "nitro", "molecule": "O=[N+]([O-])c1cccc(F)c1", "product": "O=[N+]([O-])c1cc[c]c(F)c1 + [H]", "bond_dissociation_enthalpy_kcal_per_mol": 115.9}
{"substituent": "acetyl", "molecule": "CC(=O)c1cccc(F)c1", "product": "CC(=O)c1cc[c]c(F)c1 + [H]", "bond_dissociation_enthalpy_kcal_per_mol": 115.4}
{"substituent": "chloro", "molecule": "Fc1cccc(Cl)c1", "product": "Fc1[c]ccc(Cl)c1 + [H]", "bond_dissociation_enthalpy_kcal_per_mol": 115.9}
{"substituent": "benzyl", "molecule": "Fc1cccc(Cc2ccccc2)c1", "product": "Fc1[c]ccc(Cc2ccccc2)c1 + [H]", "bond_dissociation_enthalpy_kcal_per_mol": 115.4}